**Bond dissociation enthalpies of c1cc(NCC2CCC2)cnn1 (computed, isolated molecules, 298.15 K, ±2 kJ/mol)**

| bond | radicals formed | bond dissociation enthalpy (kJ/mol) |
| --- | --- | --- |
| C-N | [NH]c1ccnnc1 + [CH2]C1CCC1 | 328.3 |
| C-C | [CH2]Nc1ccnnc1 + [CH]1CCC1 | 345.8 |
| C-H | [CH](Nc1ccnnc1)C1CCC1 + [H] | 379.5 |
| N-H | c1cc([N]CC2CCC2)cnn1 + [H] | 389.4 |
| C-H | c1cc(NC[C]2CCC2)cnn1 + [H] | 416.5 |
| C-H | [CH]1CC(CNc2ccnnc2)C1 + [H] | 418.6 |
| C-H | [CH]1CCC1CNc1ccnnc1 + [H] | 420.6 |
| C-N | [c]1ccnnc1 + [NH]CC1CCC1 | 429.4 |
| C-H | [c]1nnccc1NCC1CCC1 + [H] | 446.9 |
| C-H | [c]1cc(NCC2CCC2)cnn1 + [H] | 453.0 |
| C-H | [c]1cnncc1NCC1CCC1 + [H] | 466.5 |